**Calculated conformers (gas phase, atoms numbered as in the SMILES, hydrogens last, ±0.1 kcal/mol)**

C=C(C=O)[C@]1(C#CNC(=O)N[C@H]2Cc3n[nH]nc32)CC[C@@H]1CN

conformer	shape	energy above the lowest (kcal/mol)
1	C1-C2-C3-O4 177°; C1-C2-C5-C6 113°; C7-N8-C9-O10 -178°; N8-C9-N11-C12 -174°; C9-N11-C12-C13 80°	0.00
2	C1-C2-C3-O4 -172°; C1-C2-C5-C6 -20°; C7-N8-C9-O10 175°; N8-C9-N11-C12 -176°; C9-N11-C12-C13 86°	0.27
3	C1-C2-C3-O4 -180°; C1-C2-C5-C6 -11°; C7-N8-C9-O10 179°; N8-C9-N11-C12 -174°; C9-N11-C12-C13 80°	0.56
4	C1-C2-C3-O4 -177°; C1-C2-C5-C6 -11°; C7-N8-C9-O10 -179°; N8-C9-N11-C12 -176°; C9-N11-C12-C13 90°	0.86
5	C1-C2-C3-O4 177°; C1-C2-C5-C6 -119°; C7-N8-C9-O10 172°; N8-C9-N11-C12 173°; C9-N11-C12-C13 142°; hydrogen bond N11-H···O4 2.09 Å	0.95

C=C(C=O)[C@]1(C#CNC(=O)N[C@@H]2Cc3n[nH]nc32)CC[C@H]1CN

conformer	shape	energy above the lowest (kcal/mol)
1	C1-C2-C3-O4 177°; C1-C2-C5-C6 -117°; C7-N8-C9-O10 173°; N8-C9-N11-C12 172°; C9-N11-C12-C13 56°; hydrogen bond N11-H···O4 2.11 Å	0.00
2	C1-C2-C3-O4 -179°; C1-C2-C5-C6 -125°; C7-N8-C9-O10 175°; N8-C9-N11-C12 -176°; C9-N11-C12-C13 -63°; hydrogen bond N11-H···O4 2.06 Å	0.71
3	C1-C2-C3-O4 178°; C1-C2-C5-C6 -118°; C7-N8-C9-O10 -177°; N8-C9-N11-C12 179°; C9-N11-C12-C13 -123°; hydrogen bond N11-H···O4 2.15 Å	1.04
4	C1-C2-C3-O4 -178°; C1-C2-C5-C6 -6°; C7-N8-C9-O10 -177°; N8-C9-N11-C12 -177°; C9-N11-C12-C13 -77°	2.80
5	C1-C2-C3-O4 1°; C1-C2-C5-C6 -120°; C7-N8-C9-O10 180°; N8-C9-N11-C12 175°; C9-N11-C12-C13 -78°	3.09

NC/C(O)=C/CCl

conformer	shape	energy above the lowest (kcal/mol)
1	H8-N1-C2-C3 80°; N1-C2-C3-O4 38°; C2-C3-O4-H12 -18°; C3-C5-C6-Cl7 -116°; hydrogen bond O4-H···N1 2.03 Å	0.00
2	H8-N1-C2-C3 80°; N1-C2-C3-O4 38°; C2-C3-O4-H12 -17°; C3-C5-C6-Cl7 108°; hydrogen bond O4-H···N1 2.04 Å	0.12
3	H8-N1-C2-C3 -59°; N1-C2-C3-O4 -62°; C2-C3-O4-H12 159°; C3-C5-C6-Cl7 64°	2.31
4	H8-N1-C2-C3 -58°; N1-C2-C3-O4 -59°; C2-C3-O4-H12 -163°; C3-C5-C6-Cl7 -61°	2.67

15
NC/C(O)=C/CCl conformer 1, 0.00 kcal/mol
N -2.0422 0.5888 -1.1232
C -1.4932 -0.2047 -0.0219
C -0.0514 0.1767 0.1719
O 0.1929 1.5004 0.0061
C 0.9097 -0.6819 0.5232
C 2.3139 -0.2691 0.7519
Cl 3.4172 -1.0315 -0.4580
H -1.7756 0.1983 -2.0168
H -3.0500 0.6121 -1.0883
H -2.0462 0.0669 0.8788
H -1.5732 -1.2844 -0.1548
H -0.5773 1.8407 -0.4765
H 0.6504 -1.7239 0.6434
H 2.4349 0.8026 0.6461
H 2.6901 -0.5910 1.7180

15
NC/C(O)=C/CCl conformer 2, 0.12 kcal/mol
N 2.2465 -0.8430 -0.3631
C 1.0617 -0.9242 0.4937
C -0.0420 -0.1164 -0.1307
O -0.0945 -0.2107 -1.4813
C -0.9287 0.6019 0.5652
C -2.0450 1.3388 -0.0703
Cl -3.6306 0.5342 0.2563
H 2.7429 0.0244 -0.2102
H 2.8870 -1.5986 -0.1716
H 0.7499 -1.9697 0.5157
H 1.2199 -0.5978 1.5224
H 0.7693 -0.5660 -1.7448
H -0.8469 0.6117 1.6425
H -2.1528 2.3439 0.3244
H -1.9368 1.3714 -1.1481

15
NC/C(O)=C/CCl conformer 3, 2.31 kcal/mol
N -1.2542 1.5398 -1.6380
C -1.4951 0.4946 -0.6495
C -0.2625 -0.2053 -0.1673
O 0.3849 -0.8426 -1.1782
C 0.1718 -0.1991 1.1002
C 1.3649 -0.9627 1.5487
Cl 2.8992 -0.3885 0.7571
H -0.6363 2.2409 -1.2492
H -0.7722 1.1433 -2.4343
H -2.0140 0.9239 0.2052
H -2.1592 -0.2459 -1.0977
H 1.3028 -0.9993 -0.9252
H -0.3706 0.3857 1.8274
H 1.5341 -0.8689 2.6145
H 1.3064 -2.0160 1.2862

15
NC/C(O)=C/CCl conformer 4, 2.67 kcal/mol
N 1.8104 1.0328 1.5618
C 1.2311 1.1407 0.2262
C 0.2842 0.0351 -0.1257
O 0.8857 -1.1819 -0.0618
C -1.0044 0.2110 -0.4482
C -1.9438 -0.9125 -0.7052
Cl -1.4361 -1.9482 -2.1104
H 1.0717 1.0078 2.2532
H 2.3080 0.1556 1.6423
H 0.7114 2.0930 0.1402
H 2.0498 1.1425 -0.4941
H 0.3543 -1.8293 -0.5412
H -1.3803 1.2202 -0.5214
H -2.9399 -0.5618 -0.9468
H -2.0020 -1.6050 0.1310